# Tautomers (computed, gas phase, 298.15 K, ±0.03 eV)

tautomer A	tautomer B	ΔH (A to B) (eV)	ΔG (A to B) (eV)
COC(=O)CN=C(O)NCBr	COC(=O)CNC(=O)NCBr	-0.602	-0.652
COC(O)=CNC(O)=NCBr	COC(=O)CNC(=O)NCBr	-1.543	-1.592
COC(=O)CNC(O)=NCBr	COC(=O)CNC(=O)NCBr	-0.601	-0.614
COC(O)=CN=C(O)NCBr	COC(=O)CNC(=O)NCBr	-1.616	-1.628
OCCN=C(S)Nc1ccco1	OCCNC(=S)Nc1ccco1	-0.498	-0.456
OCCNC(=S)N=C1CC=CO1	OCCNC(=S)Nc1ccco1	-0.271	-0.255
OCCN=C(S)N=C1CC=CO1	OCCNC(=S)Nc1ccco1	-0.760	-0.731
OCCNC(S)=Nc1ccco1	OCCNC(=S)Nc1ccco1	-0.351	-0.326
N=C(O)c1ccc(Cc2ccccc2)[nH]1	NC(=O)c1ccc(Cc2ccccc2)[nH]1	-0.553	-0.570
NC(=O)C1C=CC(=Cc2ccccc2)N1	NC(=O)c1ccc(Cc2ccccc2)[nH]1	-0.817	-0.834
N=C(O)C1C=CC(=Cc2ccccc2)N1	NC(=O)c1ccc(Cc2ccccc2)[nH]1	-1.357	-1.385
N=C(O)C1C=CC(Cc2ccccc2)=N1	NC(=O)c1ccc(Cc2ccccc2)[nH]1	-1.264	-1.283
O=CC1=NC(=Cc2ccccc2)C=C(S)N1	O=Cc1nc(S)cc(Cc2ccccc2)n1	-0.636	-0.595
O=CC1=NC(S)=CC(=Cc2ccccc2)N1	O=Cc1nc(S)cc(Cc2ccccc2)n1	-0.478	-0.472
O=CC1=NC(=Cc2ccccc2)CC(S)=N1	O=Cc1nc(S)cc(Cc2ccccc2)n1	-0.917	-0.922
O=Cc1nc(=S)cc(Cc2ccccc2)[nH]1	O=Cc1nc(S)cc(Cc2ccccc2)n1	-0.242	-0.262
CP(C)C1=C(C(F)(F)F)C=C(N=O)NN1	CP(C)c1nnc(NO)cc1C(F)(F)F	-1.417	-1.429
CP(C)c1n[nH]c(=NO)cc1C(F)(F)F	CP(C)c1nnc(NO)cc1C(F)(F)F	0.159	0.156
COC(O)C(=O)Cc1ccc(F)cc1	COC(=O)C(O)Cc1ccc(F)cc1	-0.650	-0.635
COC(O)=C(O)Cc1ccc(F)cc1	COC(=O)C(O)Cc1ccc(F)cc1	-1.169	-1.140
COC(O)C(O)=Cc1ccc(F)cc1	COC(=O)C(O)Cc1ccc(F)cc1	-0.992	-0.974